# Bonds broken and formed (calculated, isolated molecules, 298.15 K, bond dissociation enthalpies in kJ/mol, machine-learned potential, ±2 kJ/mol)

CC(=O)NN1CCOC(S)C1 + [H][H] -> O=CNN1CCOC(S)C1 + C
Broken: C-C in CC(=O)NN1CCOC(S)C1 365.1, H-H in [H][H] 435.4
Formed: C-H in O=CNN1CCOC(S)C1 392.9, C-H in C 438.0
ΔH = 800.5 - 830.9 = -30.4 kJ/mol